# Geometry (calculated, gas phase, Å, at the energy minimum)

## FC(F)(F)c1ccc([C@@H]2C=C[C@@H](Br)C=C2)cc1, C13H10BrF3

27
FC(F)(F)c1ccc([C@@H]2C=C[C@@H](Br)C=C2)cc1
C -1.97 0.44 1.04
C -2.27 1.19 -1.23
H -2.88 1.64 -2.00
C -2.77 1.01 0.05
C -0.67 0.05 0.74
C 2.25 0.57 -0.04
F -4.60 2.41 -0.39
H -0.05 -0.39 1.51
H 1.44 0.02 -1.91
C 1.41 -1.69 -0.66
H 2.17 1.65 -0.09
H -0.57 0.94 -2.52
C -0.96 0.80 -1.53
C 1.26 -0.21 -0.86
H 3.37 -1.76 1.93
H 0.71 -2.32 -1.19
C 2.33 -2.25 0.12
C 3.33 -1.46 0.89
Br 5.15 -1.95 0.25
C -4.18 1.38 0.36
H 3.85 0.63 1.32
F -5.03 0.37 0.12
H 2.39 -3.33 0.22
C -0.16 0.22 -0.55
H -2.36 0.30 2.04
F -4.35 1.72 1.64
C 3.17 0.01 0.75

Rotational constants (GHz): 1.550, 0.105, 0.104

## CC(=O)Cc1cccnc1-c1ccco1, C12H11NO2

26
CC(=O)Cc1cccnc1-c1ccco1
C -1.68 0.57 1.14
N 0.89 -1.24 -2.06
H -1.59 -2.99 0.29
C 2.06 1.31 -1.48
H -2.06 0.80 3.24
C -0.36 -1.27 -0.00
H -2.64 2.14 2.22
H 3.02 3.31 -1.12
C -0.89 -2.50 -0.37
C -0.53 -3.09 -1.57
O -2.23 0.82 0.09
C -1.85 1.42 2.37
H -0.91 1.94 2.56
H 1.57 3.17 1.19
C -0.78 -0.65 1.30
O 0.94 1.34 0.45
C 0.54 -0.67 -0.90
H 0.68 -2.83 -3.33
H 2.42 0.97 -2.43
C 1.19 0.63 -0.69
C 2.37 2.52 -0.79
H 0.08 -0.36 1.91
C 1.66 2.49 0.36
H -0.94 -4.04 -1.87
H -1.34 -1.38 1.88
C 0.37 -2.41 -2.38

Rotational constants (GHz): 0.790, 0.626, 0.382

## CN(C[Si](C)(C)C)c1scnc1NC(=O)n1ccnc1, C12H19N5OSSi

39
CN(C[Si](C)(C)C)c1scnc1NC(=O)n1ccnc1
H -1.58 -0.18 2.52
H 0.02 4.59 -2.06
N 0.05 2.47 -2.37
C 1.40 0.16 1.15
C 3.61 -0.76 0.72
N -0.81 3.85 -3.88
C 0.22 1.66 2.57
N 3.12 -0.25 -0.37
H 0.93 -3.42 1.40
C 0.69 2.11 -1.17
Si -1.04 -1.97 0.97
H -2.59 -3.89 1.22
S 2.64 -0.61 2.12
N 1.18 0.83 -1.20
H -2.70 -0.66 -0.32
H 1.44 0.46 -2.10
H -0.36 0.61 -3.39
N 0.15 0.54 1.64
H -1.87 -3.47 2.77
H -1.38 2.31 -5.27
C 0.44 -3.02 0.51
H -2.06 -1.98 -1.29
C -2.29 -3.05 1.85
H -0.79 2.00 2.79
H -3.19 -2.49 2.11
H 1.18 -2.46 -0.06
C -0.92 2.55 -4.33
C -1.80 -1.21 -0.56
H -1.10 -0.52 -1.02
C -0.23 3.77 -2.72
O 0.77 2.88 -0.24
H 0.11 -3.87 -0.09
C -0.40 1.68 -3.42
H 0.78 2.47 2.11
C -0.62 -0.58 2.18
H -0.14 -1.00 3.09
H 4.58 -1.23 0.76
H 0.70 1.37 3.51
C 1.88 0.27 -0.12

Rotational constants (GHz): 0.413, 0.202, 0.170

## CC(=O)C[C@H]1C=CCC[C@@H]1c1ccccc1, C15H18O

34
CC(=O)C[C@H]1C=CCC[C@@H]1c1ccccc1
H 2.38 1.18 -1.15
C 2.84 2.32 0.61
C -1.33 0.60 -0.87
C -0.83 -0.63 -0.12
C -1.48 -1.88 -0.67
C 0.64 -3.20 -0.62
C 2.64 2.46 1.98
H -2.71 2.80 -1.69
H -1.36 -3.85 -1.34
C -3.40 1.98 -1.51
C 1.16 -2.10 0.29
H 3.50 3.00 0.09
C -2.78 0.95 -0.60
C -0.82 -3.01 -0.91
C 0.70 -0.73 -0.19
H 0.80 -4.18 -0.17
H 1.20 -3.20 -1.56
H 1.62 1.68 3.70
H -0.74 1.48 -0.59
C 1.79 1.58 2.64
C 1.37 0.39 0.57
H 0.99 -0.63 -1.25
H -3.59 1.51 -2.48
C 1.17 0.55 1.94
H -1.14 -0.52 0.92
H -2.55 -1.83 -0.86
H 0.51 -0.13 2.47
C 2.21 1.29 -0.09
H -1.20 0.48 -1.95
H -4.33 2.34 -1.09
H 2.25 -2.13 0.34
H 3.12 3.26 2.52
O -3.41 0.44 0.31
H 0.78 -2.26 1.31

Rotational constants (GHz): 0.633, 0.406, 0.287

## S[C@H]1CCC[C@H]1CCC[C@H]1CCCC[C@H]2OCS[C@@H]12, C16H28OS2

47
S[C@H]1CCC[C@H]1CCC[C@H]1CCCC[C@H]2OCS[C@@H]12
H 5.35 2.60 -2.26
H -0.56 -2.21 1.51
C 3.13 0.62 -1.01
H -5.36 -0.33 0.83
S -1.49 -2.02 -0.67
H -1.68 1.81 0.90
H -1.61 -0.12 2.56
C 2.56 1.50 -2.13
H -4.75 -2.31 1.88
C 2.38 0.63 0.32
H 3.61 2.31 -3.88
H 2.42 1.63 0.75
H 3.66 0.56 -3.70
H 2.91 -0.02 1.02
C -4.29 -0.51 0.77
H 5.77 0.97 -2.75
H -3.74 1.14 2.02
H -4.04 1.58 0.36
C 4.59 1.08 -0.90
H 0.75 -0.46 2.24
C -3.57 0.82 0.99
C -1.26 -0.19 1.52
O -2.83 -3.57 0.96
H 1.63 1.10 -2.55
H 0.91 -0.84 -0.22
H 0.40 0.81 -0.50
H -4.08 -0.87 -0.23
H 3.11 -0.40 -1.41
C 0.22 0.20 1.55
H -1.92 0.61 -0.36
H -3.95 -1.06 2.80
C 3.70 1.50 -3.15
H 4.66 1.89 -0.18
H 0.30 1.21 1.97
C -2.66 -2.37 1.72
C -1.43 -1.67 1.13
C -2.08 0.81 0.70
H -2.54 -4.20 -0.94
H -3.75 -2.90 -0.77
C 4.98 1.58 -2.31
C -2.80 -3.28 -0.41
C 0.93 0.17 0.20
H 5.23 0.27 -0.54
H -2.41 -2.73 2.72
H 1.29 3.00 -0.75
S 2.26 3.23 -1.65
C -3.96 -1.56 1.83

Rotational constants (GHz): 0.659, 0.134, 0.126

## S[C@H]1CCC[C@H]1CCC[C@H]1CCCC[C@@H]2OCS[C@H]12, C16H28OS2

47
S[C@H]1CCC[C@H]1CCC[C@H]1CCCC[C@@H]2OCS[C@H]12
H 1.04 0.79 4.49
C 0.72 -1.05 3.40
C 0.94 1.58 1.46
H -2.67 -1.10 -1.34
C -0.79 0.98 3.35
S 0.71 2.70 0.02
C -0.18 2.03 2.44
H 2.51 -0.23 2.54
H 1.91 1.84 1.91
H -3.29 0.09 -3.30
C -2.45 -0.58 -3.47
C -0.73 3.50 0.80
H 0.55 -1.49 -5.41
H 2.13 -2.28 -0.20
C -1.20 0.21 -3.91
C -0.57 -0.92 -1.92
H 0.88 0.04 -3.24
C 1.60 -0.74 2.20
C 1.66 -1.52 -0.83
H -2.74 -1.28 -4.25
H -0.14 -1.64 3.07
H -0.05 -0.23 0.88
H 2.22 -1.53 -1.77
H -0.31 -2.11 -0.17
H -1.47 3.74 0.04
C 0.20 0.16 4.16
H 0.22 -2.89 -1.64
H -0.30 -0.19 5.07
H 1.28 -1.69 4.09
S 0.36 -2.09 -4.23
H 1.93 -1.69 1.78
C 0.22 -1.93 -1.11
C 1.81 -0.13 -0.20
H 2.86 0.06 0.02
H -0.42 4.40 1.33
H -1.20 1.21 -3.48
H -1.41 0.32 2.74
H 0.24 2.84 3.05
H -0.59 0.03 -1.37
O -1.26 2.56 1.68
C 0.98 0.10 1.07
H -1.47 1.52 4.01
C -0.03 -0.56 -3.30
C -2.03 -1.33 -2.19
H 1.52 0.61 -0.95
H -1.12 0.32 -4.99
H -2.08 -2.41 -2.35

Rotational constants (GHz): 0.489, 0.187, 0.163